**Conformers, calculated (gas phase, atoms numbered as in the SMILES, hydrogens last, ±0.4 kJ/mol)**

**C#CC/C=C/O[C@@H](C=C)Oc1ccccc1**

| conformer | shape | relative energy (kJ/mol) |
| --- | --- | --- |
| 1 | C2-C3-C4-C5 121°; C4-C5-O6-C7 168°; C5-O6-C7-C8 -62°; O6-C7-C8-C9 134°; O6-C7-O10-C11 73° | 0.0 |
| 2 | C2-C3-C4-C5 0°; C4-C5-O6-C7 5°; C5-O6-C7-C8 165°; O6-C7-C8-C9 127°; O6-C7-O10-C11 142° | 1.0 |
| 3 | C2-C3-C4-C5 119°; C4-C5-O6-C7 5°; C5-O6-C7-C8 165°; O6-C7-C8-C9 128°; O6-C7-O10-C11 141° | 2.3 |
| 4 | C2-C3-C4-C5 -120°; C4-C5-O6-C7 -9°; C5-O6-C7-C8 90°; O6-C7-C8-C9 -123°; O6-C7-O10-C11 75° | 3.0 |

**C#CC/C=C\O[C@@H](C=C)Oc1ccccc1**

| conformer | shape | relative energy (kJ/mol) |
| --- | --- | --- |
| 1 | C2-C3-C4-C5 -127°; C4-C5-O6-C7 168°; C5-O6-C7-C8 -60°; O6-C7-C8-C9 134°; O6-C7-O10-C11 75° | 0.0 |
| 2 | C2-C3-C4-C5 -126°; C4-C5-O6-C7 -170°; C5-O6-C7-C8 -63°; O6-C7-C8-C9 132°; O6-C7-O10-C11 71° | 0.2 |
| 3 | C2-C3-C4-C5 128°; C4-C5-O6-C7 -172°; C5-O6-C7-C8 -64°; O6-C7-C8-C9 133°; O6-C7-O10-C11 72° | 0.2 |
| 4 | C2-C3-C4-C5 130°; C4-C5-O6-C7 -177°; C5-O6-C7-C8 -64°; O6-C7-C8-C9 133°; O6-C7-O10-C11 74° | 0.3 |
| 5 | C2-C3-C4-C5 -124°; C4-C5-O6-C7 143°; C5-O6-C7-C8 91°; O6-C7-C8-C9 -1°; O6-C7-O10-C11 72° | 4.6 |

**C#CC/C=C/O[C@@H](C=C)P(C)C**

| conformer | shape | relative energy (kJ/mol) |
| --- | --- | --- |
| 1 | C2-C3-C4-C5 2°; C4-C5-O6-C7 -6°; C5-O6-C7-C8 81°; O6-C7-C8-C9 9°; O6-C7-P10-C11 53° | 0.0 |
| 2 | C2-C3-C4-C5 121°; C4-C5-O6-C7 -7°; C5-O6-C7-C8 81°; O6-C7-C8-C9 9°; O6-C7-P10-C11 53° | 1.4 |
| 3 | C2-C3-C4-C5 -120°; C4-C5-O6-C7 176°; C5-O6-C7-C8 77°; O6-C7-C8-C9 8°; O6-C7-P10-C11 52° | 4.2 |
| 4 | C2-C3-C4-C5 120°; C4-C5-O6-C7 178°; C5-O6-C7-C8 77°; O6-C7-C8-C9 8°; O6-C7-P10-C11 52° | 4.2 |
| 5 | C2-C3-C4-C5 0°; C4-C5-O6-C7 -2°; C5-O6-C7-C8 74°; O6-C7-C8-C9 -151°; O6-C7-P10-C11 -55° | 4.6 |

**C#CC/C=C/O[C@@H](C=C)c1ccc(C#N)cc1**

| conformer | shape | relative energy (kJ/mol) |
| --- | --- | --- |
| 1 | C2-C3-C4-C5 0°; C4-C5-O6-C7 3°; C5-O6-C7-C8 163°; O6-C7-C8-C9 130°; O6-C7-C10-C11 149° | 0.0 |
| 2 | C2-C3-C4-C5 -121°; C4-C5-O6-C7 1°; C5-O6-C7-C8 167°; O6-C7-C8-C9 -125°; O6-C7-C10-C11 153° | 1.4 |
| 3 | C2-C3-C4-C5 -122°; C4-C5-O6-C7 -2°; C5-O6-C7-C8 77°; O6-C7-C8-C9 -132°; O6-C7-C10-C11 174° | 4.3 |
| 4 | C2-C3-C4-C5 1°; C4-C5-O6-C7 156°; C5-O6-C7-C8 170°; O6-C7-C8-C9 0°; O6-C7-C10-C11 138° | 4.4 |
| 5 | C2-C3-C4-C5 118°; C4-C5-O6-C7 0°; C5-O6-C7-C8 75°; O6-C7-C8-C9 -134°; O6-C7-C10-C11 160° | 4.9 |

**C#CC/C=C/O[C@@H](F)C=C**

| conformer | shape | relative energy (kJ/mol) |
| --- | --- | --- |
| 1 | C2-C3-C4-C5 0°; C4-C5-O6-C7 -13°; C5-O6-C7-F8 73°; O6-C7-C9-C10 128° | 0.0 |
| 2 | C2-C3-C4-C5 1°; C4-C5-O6-C7 -176°; C5-O6-C7-F8 72°; O6-C7-C9-C10 127° | 1.3 |
| 3 | C2-C3-C4-C5 0°; C4-C5-O6-C7 -14°; C5-O6-C7-F8 74°; O6-C7-C9-C10 11° | 1.4 |
| 4 | C2-C3-C4-C5 121°; C4-C5-O6-C7 -12°; C5-O6-C7-F8 73°; O6-C7-C9-C10 128° | 2.6 |
| 5 | C2-C3-C4-C5 1°; C4-C5-O6-C7 -172°; C5-O6-C7-F8 73°; O6-C7-C9-C10 11° | 2.6 |

**C#CC/C=C\O[C@@H](F)C=C**

| conformer | shape | relative energy (kJ/mol) |
| --- | --- | --- |
| 1 | C2-C3-C4-C5 -130°; C4-C5-O6-C7 173°; C5-O6-C7-F8 71°; O6-C7-C9-C10 125° | 0.0 |
| 2 | C2-C3-C4-C5 -132°; C4-C5-O6-C7 164°; C5-O6-C7-F8 69°; O6-C7-C9-C10 125° | 0.1 |
| 3 | C2-C3-C4-C5 132°; C4-C5-O6-C7 -175°; C5-O6-C7-F8 70°; O6-C7-C9-C10 126° | 0.5 |
| 4 | C2-C3-C4-C5 -131°; C4-C5-O6-C7 177°; C5-O6-C7-F8 70°; O6-C7-C9-C10 -126° | 1.0 |
| 5 | C2-C3-C4-C5 136°; C4-C5-O6-C7 -169°; C5-O6-C7-F8 71°; O6-C7-C9-C10 -127° | 1.5 |